Bond dissociation enthalpies, calculated (gas phase, 298.15 K, machine-learned potential, ±0.5 kcal/mol)

CN(C)C=C[Si](C)(C)C

{"bond": "C-N", "radicals_formed": "methyl radical, [CH3] + C[N]C=C[Si](C)(C)C", "bond_dissociation_enthalpy_kcal_per_mol": 69.0}
{"bond": "C-H", "radicals_formed": "[CH2]N(C)C=C[Si](C)(C)C + hydrogen atom, [H]", "bond_dissociation_enthalpy_kcal_per_mol": 90.5}
{"bond": "C-Si", "radicals_formed": "CN(C)C=C[Si](C)C + methyl radical, [CH3]", "bond_dissociation_enthalpy_kcal_per_mol": 90.6}
{"bond": "C-N", "radicals_formed": "C[N]C + [CH]=C[Si](C)(C)C", "bond_dissociation_enthalpy_kcal_per_mol": 94.7}
{"bond": "C-H", "radicals_formed": "[CH2][Si](C)(C)C=CN(C)C + hydrogen atom, [H]", "bond_dissociation_enthalpy_kcal_per_mol": 101.2}
{"bond": "C-H", "radicals_formed": "CN(C)C=[C][Si](C)(C)C + hydrogen atom, [H]", "bond_dissociation_enthalpy_kcal_per_mol": 104.4}
{"bond": "C-Si", "radicals_formed": "[CH]=CN(C)C + C[Si](C)C", "bond_dissociation_enthalpy_kcal_per_mol": 105.4}
{"bond": "C-H", "radicals_formed": "CN(C)[C]=C[Si](C)(C)C + hydrogen atom, [H]", "bond_dissociation_enthalpy_kcal_per_mol": 106.1}

CN(C)C=Cc1ccc(F)cc1

{"bond": "C-N", "radicals_formed": "methyl radical, [CH3] + C[N]C=Cc1ccc(F)cc1", "bond_dissociation_enthalpy_kcal_per_mol": 63.6}
{"bond": "C-H", "radicals_formed": "[CH2]N(C)C=Cc1ccc(F)cc1 + hydrogen atom, [H]", "bond_dissociation_enthalpy_kcal_per_mol": 90.5}
{"bond": "C-N", "radicals_formed": "C[N]C + [CH]=Cc1ccc(F)cc1", "bond_dissociation_enthalpy_kcal_per_mol": 96.0}
{"bond": "C-H", "radicals_formed": "CN(C)[C]=Cc1ccc(F)cc1 + hydrogen atom, [H]", "bond_dissociation_enthalpy_kcal_per_mol": 105.3}
{"bond": "C-H", "radicals_formed": "CN(C)C=[C]c1ccc(F)cc1 + hydrogen atom, [H]", "bond_dissociation_enthalpy_kcal_per_mol": 105.6}
{"bond": "C-H", "radicals_formed": "CN(C)C=Cc1[c]cc(F)cc1 + hydrogen atom, [H]", "bond_dissociation_enthalpy_kcal_per_mol": 111.8}
{"bond": "C-H", "radicals_formed": "CN(C)C=Cc1c[c]c(F)cc1 + hydrogen atom, [H]", "bond_dissociation_enthalpy_kcal_per_mol": 114.7}
{"bond": "C-C", "radicals_formed": "[CH]=CN(C)C + Fc1cc[c]cc1", "bond_dissociation_enthalpy_kcal_per_mol": 118.5}
{"bond": "C-F", "radicals_formed": "CN(C)C=Cc1cc[c]cc1 + fluorine atom, [F]", "bond_dissociation_enthalpy_kcal_per_mol": 126.7}

CN(C)C=Cc1ccc(N)cc1

{"bond": "C-N", "radicals_formed": "methyl radical, [CH3] + C[N]C=Cc1ccc(N)cc1", "bond_dissociation_enthalpy_kcal_per_mol": 61.7}
{"bond": "N-H", "radicals_formed": "CN(C)C=Cc1ccc([NH])cc1 + hydrogen atom, [H]", "bond_dissociation_enthalpy_kcal_per_mol": 86.2}
{"bond": "C-H", "radicals_formed": "[CH2]N(C)C=Cc1ccc(N)cc1 + hydrogen atom, [H]", "bond_dissociation_enthalpy_kcal_per_mol": 90.3}
{"bond": "C-N", "radicals_formed": "C[N]C + [CH]=Cc1ccc(N)cc1", "bond_dissociation_enthalpy_kcal_per_mol": 95.1}
{"bond": "C-N", "radicals_formed": "CN(C)C=Cc1cc[c]cc1 + amino radical, [NH2]", "bond_dissociation_enthalpy_kcal_per_mol": 103.7}
{"bond": "C-H", "radicals_formed": "CN(C)C=[C]c1ccc(N)cc1 + hydrogen atom, [H]", "bond_dissociation_enthalpy_kcal_per_mol": 104.5}
{"bond": "C-H", "radicals_formed": "CN(C)[C]=Cc1ccc(N)cc1 + hydrogen atom, [H]", "bond_dissociation_enthalpy_kcal_per_mol": 105.3}
{"bond": "C-H", "radicals_formed": "CN(C)C=Cc1[c]cc(N)cc1 + hydrogen atom, [H]", "bond_dissociation_enthalpy_kcal_per_mol": 111.5}
{"bond": "C-H", "radicals_formed": "CN(C)C=Cc1c[c]c(N)cc1 + hydrogen atom, [H]", "bond_dissociation_enthalpy_kcal_per_mol": 112.8}
{"bond": "C-C", "radicals_formed": "[CH]=CN(C)C + Nc1cc[c]cc1", "bond_dissociation_enthalpy_kcal_per_mol": 118.1}

CN(C)C=Cc1ccc([N+](=O)[O-])cc1

{"bond": "C-N", "radicals_formed": "methyl radical, [CH3] + C[N]C=Cc1ccc([N+](=O)[O-])cc1", "bond_dissociation_enthalpy_kcal_per_mol": 65.4}
{"bond": "C-N", "radicals_formed": "CN(C)C=Cc1cc[c]cc1 + O=[N+][O-]", "bond_dissociation_enthalpy_kcal_per_mol": 75.8}
{"bond": "C-H", "radicals_formed": "[CH2]N(C)C=Cc1ccc([N+](=O)[O-])cc1 + hydrogen atom, [H]", "bond_dissociation_enthalpy_kcal_per_mol": 90.4}
{"bond": "C-N", "radicals_formed": "C[N]C + [CH]=Cc1ccc([N+](=O)[O-])cc1", "bond_dissociation_enthalpy_kcal_per_mol": 97.8}
{"bond": "C-H", "radicals_formed": "CN(C)[C]=Cc1ccc([N+](=O)[O-])cc1 + hydrogen atom, [H]", "bond_dissociation_enthalpy_kcal_per_mol": 105.3}
{"bond": "C-H", "radicals_formed": "CN(C)C=[C]c1ccc([N+](=O)[O-])cc1 + hydrogen atom, [H]", "bond_dissociation_enthalpy_kcal_per_mol": 105.8}
{"bond": "C-H", "radicals_formed": "CN(C)C=Cc1[c]cc([N+](=O)[O-])cc1 + hydrogen atom, [H]", "bond_dissociation_enthalpy_kcal_per_mol": 112.1}
{"bond": "C-H", "radicals_formed": "CN(C)C=Cc1c[c]c([N+](=O)[O-])cc1 + hydrogen atom, [H]", "bond_dissociation_enthalpy_kcal_per_mol": 115.1}
{"bond": "C-C", "radicals_formed": "[CH]=CN(C)C + O=[N+]([O-])c1cc[c]cc1", "bond_dissociation_enthalpy_kcal_per_mol": 120.3}

CN(C)C=Cc1cccs1

{"bond": "C-N", "radicals_formed": "methyl radical, [CH3] + C[N]C=Cc1cccs1", "bond_dissociation_enthalpy_kcal_per_mol": 61.2}
{"bond": "C-H", "radicals_formed": "[CH2]N(C)C=Cc1cccs1 + hydrogen atom, [H]", "bond_dissociation_enthalpy_kcal_per_mol": 90.3}
{"bond": "C-N", "radicals_formed": "C[N]C + [CH]=Cc1cccs1", "bond_dissociation_enthalpy_kcal_per_mol": 96.6}
{"bond": "C-H", "radicals_formed": "CN(C)C=[C]c1cccs1 + hydrogen atom, [H]", "bond_dissociation_enthalpy_kcal_per_mol": 103.0}
{"bond": "C-H", "radicals_formed": "CN(C)[C]=Cc1cccs1 + hydrogen atom, [H]", "bond_dissociation_enthalpy_kcal_per_mol": 105.5}
{"bond": "C-H", "radicals_formed": "CN(C)C=Cc1c[c]cs1 + hydrogen atom, [H]", "bond_dissociation_enthalpy_kcal_per_mol": 115.1}
{"bond": "C-H", "radicals_formed": "CN(C)C=Cc1[c]ccs1 + hydrogen atom, [H]", "bond_dissociation_enthalpy_kcal_per_mol": 115.4}
{"bond": "C-H", "radicals_formed": "CN(C)C=Cc1cc[c]s1 + hydrogen atom, [H]", "bond_dissociation_enthalpy_kcal_per_mol": 117.5}
{"bond": "C-C", "radicals_formed": "[CH]=CN(C)C + [c]1cccs1", "bond_dissociation_enthalpy_kcal_per_mol": 123.7}

COC(=O)C=CC(C)(C)C

{"bond": "C-C", "radicals_formed": "COC(=O)C=C[C](C)C + methyl radical, [CH3]", "bond_dissociation_enthalpy_kcal_per_mol": 70.5}
{"bond": "C-O", "radicals_formed": "methyl radical, [CH3] + CC(C)(C)C=CC([O])=O", "bond_dissociation_enthalpy_kcal_per_mol": 87.4}
{"bond": "C-H", "radicals_formed": "[CH2]OC(=O)C=CC(C)(C)C + hydrogen atom, [H]", "bond_dissociation_enthalpy_kcal_per_mol": 98.9}
{"bond": "C-O", "radicals_formed": "methoxy radical, C[O] + CC(C)(C)C=C[C]=O", "bond_dissociation_enthalpy_kcal_per_mol": 99.6}
{"bond": "C-C", "radicals_formed": "[CH]=CC(=O)OC + tert-butyl radical, C[C](C)C", "bond_dissociation_enthalpy_kcal_per_mol": 100.5}
{"bond": "C-H", "radicals_formed": "[CH2]C(C)(C)C=CC(=O)OC + hydrogen atom, [H]", "bond_dissociation_enthalpy_kcal_per_mol": 102.4}
{"bond": "C-C", "radicals_formed": "CO[C]=O + [CH]=CC(C)(C)C", "bond_dissociation_enthalpy_kcal_per_mol": 106.3}
{"bond": "C-H", "radicals_formed": "COC(=O)C=[C]C(C)(C)C + hydrogen atom, [H]", "bond_dissociation_enthalpy_kcal_per_mol": 109.8}
{"bond": "C-H", "radicals_formed": "COC(=O)[C]=CC(C)(C)C + hydrogen atom, [H]", "bond_dissociation_enthalpy_kcal_per_mol": 112.3}

COC(=O)C=CC1CCC1

{"bond": "C-H", "radicals_formed": "COC(=O)C=C[C]1CCC1 + hydrogen atom, [H]", "bond_dissociation_enthalpy_kcal_per_mol": 82.1}
{"bond": "C-O", "radicals_formed": "methyl radical, [CH3] + [O]C(=O)C=CC1CCC1", "bond_dissociation_enthalpy_kcal_per_mol": 87.4}
{"bond": "C-H", "radicals_formed": "[CH2]OC(=O)C=CC1CCC1 + hydrogen atom, [H]", "bond_dissociation_enthalpy_kcal_per_mol": 98.9}
{"bond": "C-O", "radicals_formed": "methoxy radical, C[O] + O=[C]C=CC1CCC1", "bond_dissociation_enthalpy_kcal_per_mol": 99.5}
{"bond": "C-H", "radicals_formed": "COC(=O)C=CC1C[CH]C1 + hydrogen atom, [H]", "bond_dissociation_enthalpy_kcal_per_mol": 100.4}
{"bond": "C-H", "radicals_formed": "COC(=O)C=CC1[CH]CC1 + hydrogen atom, [H]", "bond_dissociation_enthalpy_kcal_per_mol": 100.7}
{"bond": "C-C", "radicals_formed": "[CH]=CC(=O)OC + [CH]1CCC1", "bond_dissociation_enthalpy_kcal_per_mol": 104.6}
{"bond": "C-C", "radicals_formed": "CO[C]=O + [CH]=CC1CCC1", "bond_dissociation_enthalpy_kcal_per_mol": 106.7}
{"bond": "C-H", "radicals_formed": "COC(=O)C=[C]C1CCC1 + hydrogen atom, [H]", "bond_dissociation_enthalpy_kcal_per_mol": 108.8}
{"bond": "C-H", "radicals_formed": "COC(=O)[C]=CC1CCC1 + hydrogen atom, [H]", "bond_dissociation_enthalpy_kcal_per_mol": 112.7}

COC(=O)C=CC=[N+]=[N-]

{"bond": "C-O", "radicals_formed": "methyl radical, [CH3] + [N-]=[N+]=CC=CC([O])=O", "bond_dissociation_enthalpy_kcal_per_mol": 88.1}
{"bond": "C-H", "radicals_formed": "COC(=O)C=C[C]=[N+]=[N-] + hydrogen atom, [H]", "bond_dissociation_enthalpy_kcal_per_mol": 97.3}
{"bond": "C-H", "radicals_formed": "COC(=O)C=[C]C=[N+]=[N-] + hydrogen atom, [H]", "bond_dissociation_enthalpy_kcal_per_mol": 97.3}
{"bond": "C-H", "radicals_formed": "[CH2]OC(=O)C=CC=[N+]=[N-] + hydrogen atom, [H]", "bond_dissociation_enthalpy_kcal_per_mol": 99.8}
{"bond": "C-O", "radicals_formed": "methoxy radical, C[O] + [N-]=[N+]=CC=C[C]=O", "bond_dissociation_enthalpy_kcal_per_mol": 100.2}
{"bond": "C-C", "radicals_formed": "[CH]=CC(=O)OC + [CH]=[N+]=[N-]", "bond_dissociation_enthalpy_kcal_per_mol": 107.5}
{"bond": "C-C", "radicals_formed": "CO[C]=O + [CH]=CC=[N+]=[N-]", "bond_dissociation_enthalpy_kcal_per_mol": 110.3}
{"bond": "C-H", "radicals_formed": "COC(=O)[C]=CC=[N+]=[N-] + hydrogen atom, [H]", "bond_dissociation_enthalpy_kcal_per_mol": 114.0}